Bonds broken and formed, computed (isolated molecules, 298.15 K, bond dissociation enthalpies in kcal/mol, ±0.5 kcal/mol)

N#CC(CC=O)C(F)F + hydrogen peroxide, OO → N#CC(O)(CC=O)C(F)F + water, O; broken C-H in N#CC(CC=O)C(F)F 94.0, O-O in hydrogen peroxide, OO 50.1; formed C-O in N#CC(O)(CC=O)C(F)F 88.6, H-O in water, O 118.6; ΔH 144.1 - 207.2 = -63.1 kcal/mol

N#CC(CCl)OC(F)(F)F + hydrogen peroxide, OO → N#CC(O)OC(F)(F)F + OCCl; broken C-C in N#CC(CCl)OC(F)(F)F 78.5, O-O in hydrogen peroxide, OO 50.1; formed C-O in N#CC(O)OC(F)(F)F 89.1, C-O in OCCl 94.6; ΔH 128.6 - 183.7 = -55.1 kcal/mol

N#CC(CCl)c1ccc(Cl)cc1 + chlorine, ClCl → Clc1ccc(Cl)cc1 + N#CC(Cl)CCl; broken C-C in N#CC(CCl)c1ccc(Cl)cc1 95.0, Cl-Cl in chlorine, ClCl 57.8; formed C-Cl in Clc1ccc(Cl)cc1 96.9, C-Cl in N#CC(Cl)CCl 71.3; ΔH 152.8 - 168.2 = -15.4 kcal/mol